Computed proton affinities (gas phase, 298.15 K, ±0.6 kcal/mol):

**O=CCOC(=O)c1ccccc1**

ion formed: atom | proton affinity (kcal/mol)
- O=CCOC(=[OH+])c1ccccc1: O | 203.2

**COc1ccc(C=C(NC(C)=O)C2CC2)cc1**

- COc1ccc(C=C(NC(C)=[OH+])C2CC2)cc1: O | 222.6
- C[OH+]c1ccc(C=C(NC(C)=O)C2CC2)cc1: O | 192.9

**CN(C)CNS(=O)(=O)CCO**

- C[NH+](C)CNS(=O)(=O)CCO: N | 228.3

**c1ccc(Cc2cc(C3CC3)on2)cc1**

- c1ccc(Cc2cc(C3CC3)o[nH+]2)cc1: N | 220.8